Calculated conformers of CC#C[C@@H]1CC[C@H]1C1CC1 (isolated molecules, atoms numbered as in the SMILES, hydrogens last, ±0.1 kcal/mol):

conformer: shape; energy above the lowest (kcal/mol)
- 1: C6-C7-C8-C9 -95°; 0.00
- 2: C6-C7-C8-C9 70°; 0.43
- 3: C6-C7-C8-C9 36°; 0.44
- 4: C6-C7-C8-C9 -96°; 1.83
- 5: C6-C7-C8-C9 -49°; 2.16